Conformers, computed (isolated molecules, atoms numbered as in the SMILES, hydrogens last, from a machine-learned potential, ±0.4 kJ/mol)

CC(C)(C)[C@@H]1CC[C@@](F)([C@@](C)(O)[C@H]2CCNC2)S1:

conformer  shape                                                                           relative energy (kJ/mol)
1          C1-C2-C5-C6 180°; C7-C8-C10-C11 -56°; C8-C10-O12-H36 56°; C8-C10-C13-C14 67°    0.00
2          C1-C2-C5-C6 58°; C7-C8-C10-C11 -54°; C8-C10-O12-H36 55°; C8-C10-C13-C14 76°     3.33
3          C1-C2-C5-C6 -62°; C7-C8-C10-C11 -54°; C8-C10-O12-H36 56°; C8-C10-C13-C14 76°    3.38
4          C1-C2-C5-C6 180°; C7-C8-C10-C11 -48°; C8-C10-O12-H36 48°; C8-C10-C13-C14 -180°  4.02

CC(C)(C)[C@@H]1CC[C@](F)([C@@](C)(O)[C@H]2CCNC2)S1:

conformer  shape                                                                            relative energy (kJ/mol)
1          C1-C2-C5-C6 53°; C7-C8-C10-C11 -50°; C8-C10-O12-H36 53°; C8-C10-C13-C14 -177°    0.00
2          C1-C2-C5-C6 174°; C7-C8-C10-C11 178°; C8-C10-O12-H36 -55°; C8-C10-C13-C14 64°    1.29
3          C1-C2-C5-C6 174°; C7-C8-C10-C11 -175°; C8-C10-O12-H36 -58°; C8-C10-C13-C14 180°  4.21
4          C1-C2-C5-C6 174°; C7-C8-C10-C11 -53°; C8-C10-O12-H36 57°; C8-C10-C13-C14 82°     4.48
5          C1-C2-C5-C6 54°; C7-C8-C10-C11 58°; C8-C10-O12-H36 -50°; C8-C10-C13-C14 70°      5.32